Calculated tautomeric equilibria (isolated molecules, 298.15 K, ±1.5 kJ/mol)

tautomer A: tautomer B, ΔH (A to B) (kJ/mol), ΔG (A to B) (kJ/mol)
O=C1CC=CC=C1F: O=C1C=CC=CC1F, 17, 18
Oc1ccccc1F: O=C1C=CC=CC1F, 102, 99
C#CC(C)=C=[N+]([O-])O: C#CC(C)=C[N+](=O)[O-], -154, -151
CC1CC(=C(O)O)CO1: CC1CC(C(=O)O)CO1, -106, -103